Calculated isomers (isolated molecules, 298.15 K, ±0.2 kcal/mol)

C9H9FO3:

isomer	enthalpy above the lowest of these (kcal/mol)
O=C(/C=C/[C@H](O)CF)c1ccco1	0.1
O=C(/C=C\[C@H](O)CF)c1ccco1	0.0

C4H2N6O2:

isomer	enthalpy above the lowest of these (kcal/mol)
c1noc(/N=N\c2ncon2)n1	7.4
c1noc(/N=N/c2ncon2)n1	0.0

C15H17NO3:

isomer	enthalpy above the lowest of these (kcal/mol)
N#Cc1ccc(O)c(CO[C@H]2C[C@@H]3CCC[C@H]3O2)c1	12.4
N#Cc1ccc(O)c(CO[C@H]2C[C@H]3CCC[C@@H]3O2)c1	12.2
N#Cc1ccc(O)c(CO[C@H]2C[C@H]3CCC[C@H]3O2)c1	1.6
N#Cc1ccc(O)c(CO[C@H]2C[C@@H]3CCC[C@@H]3O2)c1	0.0

C11H15N5O3S2:

isomer	enthalpy above the lowest of these (kcal/mol)
O=C(O[C@H]1[C@H]2SCC[C@@H]2NC[C@@H]1S)c1cn(/C=N/O)nn1	1.1
O=C(O[C@H]1[C@@H]2SCC[C@H]2NC[C@H]1S)c1cn(/C=N/O)nn1	0.8
O=C(O[C@H]1[C@H]2SCC[C@@H]2NC[C@H]1S)c1cn(/C=N/O)nn1	0.3
O=C(O[C@H]1[C@H]2SCC[C@@H]2NC[C@H]1S)c1cn(/C=N\O)nn1	0.0

C13H12ClNO:

isomer	enthalpy above the lowest of these (kcal/mol)
C/N=C(\Cc1ccc(Cl)cc1)c1ccco1	0.5
C/N=C(/Cc1ccc(Cl)cc1)c1ccco1	0.0

C6H8O5:

isomer	enthalpy above the lowest of these (kcal/mol)
CO[C@H]1C[C@@H](C(=O)O)C(=O)O1	1.6
CO[C@H]1C[C@H](C(=O)O)C(=O)O1	0.0

C9H16OS:

isomer	enthalpy above the lowest of these (kcal/mol)
C=C[C@H](COC)S/C=C\CC	0.1
C=C[C@H](COC)S/C=C/CC	0.0

C15H20BrFN2O:

isomer	enthalpy above the lowest of these (kcal/mol)
CC(=O)N[C@](C)(c1cc(Br)ccc1F)[C@@H]1CCC[C@@H]1N	3.2
CC(=O)N[C@](C)(c1cc(Br)ccc1F)[C@H]1CCC[C@H]1N	1.7
CC(=O)N[C@](C)(c1cc(Br)ccc1F)[C@@H]1CCC[C@H]1N	0.0